## Calculated acidities of CC(C)(C)C1COC(P(=O)(O)O)C1 (gas phase, 298.15 K, ±2 kJ/mol)

| ion formed | atom | deprotonation enthalpy (kJ/mol) |
| --- | --- | --- |
| CC(C)(C)C1COC(P(=O)([O-])O)C1 | O | 1371.4 |